## Calculated reaction enthalpies from bond strengths (isolated molecules, 298.15 K, bond dissociation enthalpies in kcal/mol, machine-learned potential, ±0.5 kcal/mol)

O=S(=O)(O)Cc1ccccc1 + chlorine (ClCl) → O=S(=O)(O)Cc1ccc(Cl)cc1 + hydrogen chloride (Cl)
Broken: C-H in O=S(=O)(O)Cc1ccccc1 113.1, Cl-Cl in chlorine (ClCl) 57.8
Formed: C-Cl in O=S(=O)(O)Cc1ccc(Cl)cc1 96.8, H-Cl in hydrogen chloride (Cl) 103.0
ΔH = 170.9 - 199.8 = -28.9 kcal/mol

NC1CCC(=O)C(CO)C1 + methane (C) → CCC1CC(N)CCC1=O + water (O)
Broken: C-O in NC1CCC(=O)C(CO)C1 96.6, C-H in methane (C) 104.7
Formed: C-C in CCC1CC(N)CCC1=O 89.6, O-H in water (O) 118.6
ΔH = 201.3 - 208.2 = -6.9 kcal/mol

C=CCC(=NO)OC(F)(F)F + water (O) → OCC(=NO)OC(F)(F)F + ethylene (C=C)
Broken: C-C in C=CCC(=NO)OC(F)(F)F 88.9, O-H in water (O) 118.6
Formed: C-O in OCC(=NO)OC(F)(F)F 80.9, C-H in ethylene (C=C) 110.5
ΔH = 207.5 - 191.4 = 16.1 kcal/mol

CC(=O)C(F)Cl + hydrogen ([H][H]) → CC(=O)CF + hydrogen chloride (Cl)
Broken: C-Cl in CC(=O)C(F)Cl 74.1, H-H in hydrogen ([H][H]) 104.1
Formed: C-H in CC(=O)CF 91.0, Cl-H in hydrogen chloride (Cl) 103.0
ΔH = 178.2 - 194.0 = -15.8 kcal/mol